Isomers, computed (isolated molecules, 298.15 K):

C8H10O5 (±0.01 eV)

isomer,ΔH relative to the lowest isomer listed (eV)
CC(=O)[C@H]1C(=O)OC[C@H]1CC(=O)O,0.018
CC(=O)[C@H]1C(=O)OC[C@@H]1CC(=O)O,0.000

C8H11ClO (±0.009 eV)

isomer,ΔH relative to the lowest isomer listed (eV)
COC/C=C/C=C\C=C\Cl,0.068
COC/C=C/C=C\C=C/Cl,0.051
COC/C=C/C=C/C=C/Cl,0.014
COC/C=C/C=C/C=C\Cl,0.000

C5H10F2N2S (±0.02 eV)

isomer,ΔH relative to the lowest isomer listed (eV)
FC(F)[C@]1(S)CCNCN1,0.686
FC(F)[C@H]1C[C@@H](S)NCN1,0.649
CC(C)NC(=S)NC(F)F,0.000